Tautomeric equilibria, calculated (gas phase, 298.15 K, ±0.2 to 0.7 kcal/mol):

tautomer A	tautomer B	ΔH (A to B) (kcal/mol)	ΔG (A to B) (kcal/mol)	B at equilibrium (%)
NC(=O)c1c[nH]c(-c2ccccc2)n1	NC(O)=C1C=NC(c2ccccc2)=N1	22.1	22.2	<1
NC(=O)c1c[nH]c(-c2ccccc2)n1	N=C(O)c1cnc(-c2ccccc2)[nH]1	14.1	14.6	<1
NC(=O)c1c[nH]c(-c2ccccc2)n1	NC(=O)C1C=NC(c2ccccc2)=N1	18.6	18.7	<1
NC(=O)c1c[nH]c(-c2ccccc2)n1	N=C(O)c1c[nH]c(-c2ccccc2)n1	12.8	13.4	<1
COC(C[N+](=O)[O-])=NCCCO	COC(C=[N+]([O-])O)=NCCCO	10.1	10.5	<1
COC(C[N+](=O)[O-])=NCCCO	COC(=C[N+](=O)[O-])NCCCO	0.9	0.9	17
COC(C[N+](=O)[O-])=NCCCO	COC(=C=[N+]([O-])O)NCCCO	41.5	40.2	<1
COC(=O)c1cccc(C(=O)CCN)c1	COC(=O)c1cccc(C(O)=CCN)c1	7.6	8.0	<1
CC(C)(C)C1CCC(CF)C1=O	CC(C)(C)C1=C(O)C(CF)CC1	10.7	10.5	<1
CC(C)(C)C1CCC(CF)C1=O	CC(C)(C)C1CCC(CF)=C1O	10.3	10.1	<1
OCC=NO	O=NCCO	14.4	14.7	<1
N#Cc1ccc(C2CNC2=O)cc1	N#Cc1ccc(C2=C(O)NC2)cc1	24.7	24.6	<1
N#Cc1ccc(C2CNC2=O)cc1	N#Cc1ccc(C2CN=C2O)cc1	15.6	15.8	<1